## Geometry (computed, isolated molecules, Å, at the energy minimum)

### CO[C@H]1CC[C@H](NC(=O)c2cc3c(s2)NCOC3)NC1, C13H19N3O3S

Rotational constants (GHz): 1.265, 0.102, 0.098

39
CO[C@H]1CC[C@H](NC(=O)c2cc3c(s2)NCOC3)NC1 C13H19N3O3S
C 5.96 2.12 -0.93
O 5.25 1.95 0.28
C 4.02 1.27 0.11
C 3.55 0.84 1.49
C 2.19 0.16 1.41
C 1.20 1.08 0.71
N -0.13 0.48 0.62
C -0.37 -0.59 -0.19
O 0.50 -1.18 -0.81
C -1.79 -1.01 -0.27
C -2.86 -0.68 0.52
C -4.04 -1.36 0.14
C -3.83 -2.18 -0.93
S -2.21 -2.14 -1.50
N -4.85 -2.92 -1.56
C -6.14 -2.51 -1.06
O -6.19 -2.41 0.35
C -5.39 -1.32 0.80
N 1.64 1.52 -0.61
C 2.95 2.16 -0.54
H 6.93 2.53 -0.67
H 5.46 2.81 -1.61
H 6.10 1.16 -1.44
H 4.17 0.38 -0.51
H 4.29 0.18 1.94
H 3.49 1.74 2.12
H 2.26 -0.77 0.85
H 1.82 -0.07 2.41
H 1.08 1.98 1.32
H -0.91 1.08 0.81
H -2.79 -0.01 1.37
H -4.70 -3.92 -1.49
H -6.88 -3.25 -1.35
H -6.38 -1.54 -1.50
H -5.30 -1.44 1.88
H -5.90 -0.37 0.60
H 1.68 0.70 -1.21
H 2.87 3.08 0.04
H 3.24 2.44 -1.56

### FC(F)[C@H]1NCC[C@@H]1C(F)(F)F, C6H8F5N

Rotational constants (GHz): 1.291, 0.753, 0.559

20
FC(F)[C@H]1NCC[C@@H]1C(F)(F)F C6H8F5N
F -2.16 1.19 1.54
C -0.81 1.13 1.71
F -0.40 2.35 2.12
C -0.14 0.79 0.40
N 1.30 0.68 0.64
C 1.83 -0.27 -0.33
C 0.78 -1.37 -0.29
C -0.54 -0.60 -0.13
C -1.28 -0.50 -1.44
F -1.65 -1.70 -1.88
F -0.52 0.05 -2.40
F -2.38 0.25 -1.34
H -0.59 0.41 2.50
H -0.41 1.57 -0.31
H 1.75 1.58 0.61
H 1.90 0.15 -1.34
H 2.82 -0.61 -0.03
H 0.79 -2.00 -1.17
H 0.95 -1.99 0.59
H -1.22 -1.11 0.55

### O=C(O)C/C=C/C=C\C1CCC1, C10H14O2

Rotational constants (GHz): 2.563, 0.266, 0.257

26
O=C(O)C/C=C/C=C\C1CCC1 C10H14O2
O -3.07 3.91 -0.52
C -3.46 3.00 0.16
O -4.33 3.17 1.18
C -3.09 1.55 -0.01
C -1.89 1.35 -0.87
C -0.86 0.57 -0.53
C 0.31 0.38 -1.38
C 1.37 -0.40 -1.10
C 1.59 -1.23 0.11
C 1.97 -2.72 -0.08
C 2.91 -2.59 1.13
C 2.92 -1.07 0.89
H -4.53 4.11 1.19
H -2.96 1.10 0.97
H -3.97 1.07 -0.45
H -1.88 1.88 -1.82
H -0.88 0.06 0.43
H 0.30 0.93 -2.31
H 2.17 -0.44 -1.84
H 0.75 -1.16 0.80
H 1.17 -3.46 -0.05
H 2.54 -2.85 -1.01
H 3.86 -3.12 1.10
H 2.40 -2.84 2.06
H 2.92 -0.40 1.75
H 3.72 -0.78 0.21

### O=C(O)C/C=C\C=C/C1CCC1, C10H14O2

Rotational constants (GHz): 3.837, 0.252, 0.246

26
O=C(O)C/C=C\C=C/C1CCC1 C10H14O2
O 3.95 1.16 3.26
C 3.82 0.07 2.79
O 4.71 -0.93 3.01
C 2.71 -0.40 1.89
C 1.68 0.67 1.63
C 0.65 0.53 0.79
C 0.37 -0.66 0.01
C -0.65 -0.82 -0.85
C -1.72 0.16 -1.18
C -3.20 -0.30 -1.11
C -3.48 0.55 -2.36
C -1.97 0.50 -2.68
H 5.39 -0.55 3.58
H 2.27 -1.28 2.36
H 3.17 -0.76 0.97
H 1.82 1.59 2.18
H -0.03 1.38 0.69
H 1.05 -1.49 0.12
H -0.73 -1.77 -1.37
H -1.61 1.09 -0.62
H -3.26 -1.37 -1.34
H -3.75 -0.10 -0.20
H -4.17 0.15 -3.10
H -3.79 1.56 -2.09
H -1.49 1.38 -3.09
H -1.73 -0.37 -3.30

### C#CCc1nccc(-c2ccc(N)cc2)n1, C13H11N3

Rotational constants (GHz): 1.078, 0.284, 0.232

27
C#CCc1nccc(-c2ccc(N)cc2)n1 C13H11N3
C 3.78 -1.26 -2.75
C 3.18 -1.97 -1.98
C 2.46 -2.82 -1.03
C 1.89 -2.03 0.11
N 2.41 -2.25 1.32
C 1.88 -1.51 2.31
C 0.87 -0.59 2.11
C 0.38 -0.45 0.80
C -0.70 0.48 0.45
C -1.56 1.02 1.41
C -2.57 1.89 1.06
C -2.76 2.26 -0.27
N -3.74 3.18 -0.63
C -1.90 1.73 -1.24
C -0.89 0.85 -0.88
N 0.91 -1.18 -0.19
H 4.30 -0.64 -3.43
H 3.14 -3.58 -0.63
H 1.65 -3.33 -1.55
H 2.30 -1.67 3.30
H 0.50 0.00 2.92
H -1.45 0.74 2.45
H -3.23 2.29 1.82
H -4.51 3.24 0.01
H -4.05 3.13 -1.58
H -2.03 2.01 -2.28
H -0.24 0.44 -1.64

### COc1cc(O)c(CN)c(C)n1, C8H12N2O2

Rotational constants (GHz): 1.689, 0.651, 0.483

24
COc1cc(O)c(CN)c(C)n1 C8H12N2O2
C -3.92 -0.23 -0.23
O -2.97 -1.16 0.27
C -1.67 -0.80 0.17
C -0.74 -1.70 0.67
C 0.59 -1.34 0.59
O 1.52 -2.19 1.07
C 0.95 -0.12 -0.01
C 2.41 0.23 -0.18
N 3.15 -0.04 1.07
C -0.07 0.70 -0.47
C 0.20 2.02 -1.14
N -1.37 0.36 -0.38
H -3.77 -0.05 -1.29
H -3.85 0.72 0.29
H -4.89 -0.69 -0.06
H -1.04 -2.63 1.13
H 2.34 -1.67 1.19
H 2.85 -0.41 -0.95
H 2.51 1.26 -0.52
H 4.14 0.11 0.93
H 2.84 0.58 1.80
H 0.76 2.69 -0.49
H -0.75 2.48 -1.39
H 0.78 1.89 -2.06